# Reaction enthalpies from bond strengths (computed, gas phase, 298.15 K, bond dissociation enthalpies in kcal/mol, ±0.6 kcal/mol)

C[Si](C)(C)C1CC(=O)OC1=O + bromine, BrBr → C[Si](C)(C)C1C(=O)OC(=O)C1Br + hydrogen bromide, Br: ΔH -7.6 kcal/mol
  broken: C-H in C[Si](C)(C)C1CC(=O)OC1=O 91.2, Br-Br in bromine, BrBr 46.0
  formed: C-Br in C[Si](C)(C)C1C(=O)OC(=O)C1Br 57.6, H-Br in hydrogen bromide, Br 87.2

CSC1CC=CCC1 + hydrogen peroxide, OO → water, O + CSC1CC=CC(O)C1: ΔH -64.0 kcal/mol
  broken: H-C in CSC1CC=CCC1 84.2, O-O in hydrogen peroxide, OO 50.1
  formed: H-O in water, O 118.6, C-O in CSC1CC=CC(O)C1 79.7

CC(=O)C=CCc1ccccc1 + hydrogen fluoride, F → CC(=O)F + allylbenzene, C=CCc1ccccc1: ΔH 0.0 kcal/mol
  broken: C-C in CC(=O)C=CCc1ccccc1 96.9, F-H in hydrogen fluoride, F 136.3
  formed: C-F in CC(=O)F 121.7, C-H in allylbenzene, C=CCc1ccccc1 111.5